Isomers of C11H15F3O4, calculated (isolated molecules, 298.15 K, ±0.3 kcal/mol)

| isomer | ΔH relative to the lowest isomer listed (kcal/mol) |
| --- | --- |
| COC(=O)[C@H]1C[C@@H](OC(F)(F)F)CCC[C@@H]1C=O | 0.0 |
| COC(=O)[C@H]1C[C@H](OC(F)(F)F)CCC[C@H]1C=O | 1.1 |
| COC(=O)[C@H]1C[C@H](OC(F)(F)F)CCC[C@@H]1C=O | 1.5 |
| COC(=O)[C@H]1C[C@@H](OC(F)(F)F)CCC[C@H]1C=O | 2.3 |